Geometry, calculated (isolated molecules, Å, at the energy minimum)

46
C15H22F2N4O3
H 4.871 -0.046 -0.347
C 0.125 -0.616 0.979
H 1.319 2.433 -0.264
H 0.554 -5.129 -3.657
H -0.918 3.227 -0.461
C -1.236 -0.564 1.717
H -0.601 3.518 1.243
H -2.050 1.157 -0.036
C 1.528 -0.576 -2.062
C 2.902 0.159 -0.139
O 2.909 0.442 1.042
N 0.130 -1.765 -3.704
H -0.234 3.549 5.097
C 0.621 1.934 0.410
H 0.902 -1.579 -4.329
H -0.291 0.130 -2.934
C 0.116 -0.831 -2.607
H -3.306 -1.211 1.457
C -2.853 1.665 1.861
H 1.454 -3.916 -4.731
N -0.932 2.475 3.743
O 2.477 -0.906 -2.757
H -2.985 2.462 2.577
C 0.447 0.471 -0.083
C -0.698 2.739 0.489
H 0.215 -1.590 0.492
H 1.098 1.924 1.385
F -2.017 -2.649 0.989
C 0.737 -4.107 -3.945
O 0.076 2.742 4.682
H -3.756 1.148 1.569
H -0.548 -1.213 -1.835
C -0.675 1.397 3.114
H -0.341 0.486 -0.826
C -2.325 -1.325 0.999
N 1.656 0.033 -0.830
H 3.940 -0.411 -1.797
C -1.781 1.753 0.822
H -1.121 -1.127 2.649
C -1.566 0.882 2.042
F -2.440 -0.964 -0.317
C 0.070 -3.116 -3.351
H 0.223 0.836 3.364
N 4.017 -0.019 -0.871
H -0.639 -3.327 -2.558
H 0.924 -0.574 1.716
SMILES: C=CNCC(=O)N(C(N)=O)[C@@H]1CC[C@@H]2C[C@@]2(/C=N/O)[C@@H](C(F)F)C1

46
C15H22F2N4O3
N 1.651 0.636 1.433
C -0.561 1.236 0.522
H 1.208 0.284 -1.195
H 0.194 -1.330 -0.385
H 1.430 -1.156 -3.073
H 2.392 -0.969 -0.871
C 2.249 0.119 -0.932
H -0.272 1.305 -0.526
H -0.095 0.099 2.265
H -2.378 -2.923 -3.113
F -2.396 2.109 -1.528
O 3.711 1.175 0.576
H 2.336 -1.086 -4.680
C 1.872 1.191 2.746
C -0.948 -2.171 1.225
C -2.798 2.148 -0.227
C 0.263 0.133 1.242
O -1.976 -2.093 -2.846
C -2.113 -0.774 -1.095
N 3.121 1.589 3.038
H 3.978 1.031 -1.552
C 2.592 0.702 0.428
H -0.278 2.184 0.980
H -1.972 -0.650 2.340
C -3.517 -1.181 0.974
N -2.513 -1.891 -1.563
H -3.914 -1.980 0.367
H 1.176 -1.801 0.984
H -1.178 -2.952 0.503
H 3.813 1.641 2.309
H -1.482 -0.139 -1.711
H 3.906 0.525 -3.814
N 3.096 0.714 -1.922
H 3.228 2.044 3.925
C 2.245 -0.755 -3.658
H -3.882 2.039 -0.214
C -2.099 -1.231 1.436
C -2.478 -0.329 0.272
C 0.237 -1.322 0.702
C -2.096 1.098 0.605
H -2.414 1.295 1.631
H -4.221 -0.700 1.639
O 0.950 1.256 3.537
F -2.493 3.390 0.237
H -0.689 -2.656 2.167
C 3.116 0.145 -3.181
SMILES: C=CNCC(=O)N(C(N)=O)[C@@H]1CC[C@@H]2C[C@@]2(/C=N/O)[C@H](C(F)F)C1

36
C11H14F3N5O2S
C -0.019 -0.830 -1.225
C -2.527 0.289 2.565
N 1.551 -4.198 -3.792
H -1.501 1.164 -1.778
H 3.270 1.358 -0.191
C -1.002 1.415 -0.842
N 1.834 -2.951 -3.339
H -0.684 2.452 -0.917
H 2.562 -0.142 1.408
C 2.614 0.554 -0.535
N 1.983 -0.178 0.578
S -0.403 -3.639 -2.408
C 0.270 0.579 -0.692
H -1.958 2.174 0.936
H -0.145 -1.378 1.411
H -3.002 1.192 -0.045
H 1.462 2.534 0.757
H -2.240 -0.814 0.833
C 0.696 0.491 0.785
H 3.190 -0.135 -1.153
C 0.876 1.884 1.403
C 0.870 -2.518 -2.578
C -0.295 -0.318 1.605
F -3.823 0.539 2.338
F -2.047 1.331 3.265
H -0.068 2.372 1.623
C -1.767 0.056 1.282
O -1.015 -1.476 -1.045
H -0.084 -0.156 2.663
N 1.477 1.143 -1.275
F -2.467 -0.779 3.371
C -1.988 1.261 0.343
H 1.553 0.947 -2.262
N 0.439 -4.695 -3.403
H 1.400 1.760 2.352
O 0.988 -1.289 -2.036
SMILES: C[C@@]12C[C@@H](C(F)(F)F)CC[C@@]1(C(=O)Oc1nnns1)NCN2

33
C12H16O4S
H -0.807 -1.820 3.315
C -2.618 3.241 -1.183
O 0.776 -1.089 0.506
H 0.307 -1.838 -3.339
H 0.577 -2.916 1.455
H -0.128 -0.465 4.217
H -0.463 -0.149 -4.999
C 0.693 -1.539 -0.750
O 0.973 -2.664 -1.085
O -0.840 4.240 -2.784
H -3.204 2.954 -2.052
C 1.848 -2.354 3.845
H -0.984 2.167 -4.238
C 1.243 -2.051 1.471
C 1.252 -1.387 2.830
H -0.578 -0.258 2.524
C 0.211 -0.489 -1.691
H 0.047 1.086 -0.228
O -0.161 3.634 -0.464
C -0.148 -0.952 3.243
C 0.067 -0.829 -3.035
C -0.666 1.408 -3.538
H 2.238 -2.383 1.176
H -2.906 4.231 -0.836
C -0.084 0.802 -1.261
H -2.712 2.513 -0.383
H 1.892 -0.504 2.763
C -0.366 0.116 -3.956
H 1.889 -1.897 4.832
H 1.237 -3.255 3.920
S -0.918 3.368 -1.650
C -0.526 1.733 -2.193
H 2.859 -2.653 3.568
SMILES: CC(C)COC(=O)c1cccc(S(C)(=O)=O)c1

16
C7H4F3NO
N -1.224 3.615 0.693
C 0.882 -0.317 1.246
C 0.572 0.660 0.358
F -0.582 -1.900 -2.603
C -0.295 2.953 0.514
C 0.281 -1.517 0.749
C 0.888 2.113 0.294
F -2.378 -1.474 -1.508
H 0.306 -2.501 1.179
C -1.133 -1.937 -1.387
H 1.627 2.347 1.057
C -0.342 -1.159 -0.397
H 1.462 -0.199 2.144
H 1.316 2.365 -0.675
O -0.179 0.161 -0.659
F -1.201 -3.212 -1.004
SMILES: N#CCc1ccc(C(F)(F)F)o1

15
C4H7BrO3
H 0.837 -1.140 1.345
H 2.693 1.671 1.629
C -2.345 0.347 -0.446
O 2.288 0.795 1.644
Br 2.306 -1.882 -0.508
H -2.104 0.948 -1.326
H -0.608 -1.693 -0.651
O 1.606 1.493 -0.377
H -2.845 -0.571 -0.767
H -0.046 -0.185 -1.417
C 1.013 -0.719 0.361
C 1.649 0.647 0.472
H -3.009 0.908 0.204
O -1.181 0.056 0.298
C -0.251 -0.676 -0.461
SMILES: COC[C@@H](Br)C(=O)O